# Bonds broken and formed, computed (isolated molecules, 298.15 K, bond dissociation enthalpies in kcal/mol, from a machine-learned potential, ±0.5 kcal/mol)

O=COCB(O)O + F → O=CF + OCB(O)O; broken C-O in O=COCB(O)O 97.1, F-H in F 136.3; formed C-F in O=CF 120.5, O-H in OCB(O)O 102.9; ΔH 233.4 - 223.4 = 10.0 kcal/mol

O=COCC1CC1 + Cl → O=COCC1CC1Cl + [H][H]; broken C-H in O=COCC1CC1 109.1, Cl-H in Cl 103.0; formed C-Cl in O=COCC1CC1Cl 91.8, H-H in [H][H] 104.1; ΔH 212.1 - 195.9 = 16.2 kcal/mol

O=COCCF + O → O=COO + CCF; broken O-C in O=COCCF 91.3, O-H in O 118.6; formed O-O in O=COO 47.4, C-H in CCF 102.9; ΔH 209.9 - 150.3 = 59.6 kcal/mol

O=COCCl + C → CCOC=O + Cl; broken C-Cl in O=COCCl 80.5, C-H in C 104.7; formed C-C in CCOC=O 90.5, Cl-H in Cl 103.0; ΔH 185.2 - 193.5 = -8.3 kcal/mol

O=COCOC(F)(F)F + F → FCOC(F)(F)F + O=CO; broken C-O in O=COCOC(F)(F)F 91.3, F-H in F 136.3; formed C-F in FCOC(F)(F)F 115.6, O-H in O=CO 112.0; ΔH 227.6 - 227.6 = 0.0 kcal/mol